Calculated enthalpies of isomers of C14H20O (gas phase, 298.15 K, ±0.7 kcal/mol)

{"isomer": "CC(C)(C)CO/C=C/Cc1ccccc1", "relative_enthalpy_kcal_per_mol": 0.0}
{"isomer": "COCc1cccc(/C=C/C(C)(C)C)c1", "relative_enthalpy_kcal_per_mol": 2.8}